Computed enthalpies of homolysis (isolated molecules, 298.15 K, some bonds left out, machine-learned potential, ±0.5 kcal/mol):

CC1CCCc2ncncc2N1:

| bond | radicals formed | enthalpy of homolysis (kcal/mol) |
| --- | --- | --- |
| C-C | [CH3] + [CH]1CCCc2ncncc2N1 | 83.8 |
| C-H | CC1CC[CH]c2ncncc2N1 + [H] | 90.0 |
| N-H | CC1CCCc2ncncc2[N]1 + [H] | 91.2 |
| C-H | C[C]1CCCc2ncncc2N1 + [H] | 92.8 |
| C-H | CC1C[CH]Cc2ncncc2N1 + [H] | 98.7 |
| C-H | CC1[CH]CCc2ncncc2N1 + [H] | 100.4 |
| C-H | [CH2]C1CCCc2ncncc2N1 + [H] | 102.6 |
| C-H | CC1CCCc2ncn[c]c2N1 + [H] | 106.0 |
| C-H | CC1CCCc2n[c]ncc2N1 + [H] | 109.4 |

CC(C)C1CC(N)C(=O)O1:

| bond | radicals formed | enthalpy of homolysis (kcal/mol) |
| --- | --- | --- |
| C-H | CC(C)C1C[C](N)C(=O)O1 + [H] | 81.2 |
| C-N | CC(C)C1C[CH]C(=O)O1 + [NH2] | 81.8 |
| C-C | C[CH]C + NC1C[CH]OC1=O | 88.8 |
| C-C | [CH3] + C[CH]C1CC(N)C(=O)O1 | 89.6 |
| C-H | CC(C)[C]1CC(N)C(=O)O1 + [H] | 96.7 |
| C-H | C[C](C)C1CC(N)C(=O)O1 + [H] | 98.0 |
| C-H | CC(C)C1[CH]C(N)C(=O)O1 + [H] | 100.4 |
| N-H | CC(C)C1CC([NH])C(=O)O1 + [H] | 100.6 |
| C-H | [CH2]C(C)C1CC(N)C(=O)O1 + [H] | 102.1 |

O=C(CF)NCO:

| bond | radicals formed | enthalpy of homolysis (kcal/mol) |
| --- | --- | --- |
| C-C | O=[C]NCO + [CH2]F | 90.1 |
| C-O | [CH2]NC(=O)CF + [OH] | 92.4 |
| C-H | O=C(CF)N[CH]O + [H] | 92.8 |
| C-H | O=C([CH]F)NCO + [H] | 95.2 |
| C-N | O=[C]CF + [NH]CO | 100.8 |
| C-N | [NH]C(=O)CF + [CH2]O | 101.8 |
| O-H | [O]CNC(=O)CF + [H] | 107.5 |
| C-F | [CH2]C(=O)NCO + [F] | 107.9 |
| N-H | O=C(CF)[N]CO + [H] | 112.4 |

CS(=O)(=O)C=CC=N:

| bond | radicals formed | enthalpy of homolysis (kcal/mol) |
| --- | --- | --- |
| C-S | [CH3] + N=CC=C[S](=O)=O | 72.1 |
| C-S | C[S](=O)=O + [CH]=CC=N | 79.7 |
| C-H | CS(=O)(=O)C=C[C]=N + [H] | 91.1 |
| N-H | CS(=O)(=O)C=CC=[N] + [H] | 91.8 |
| C-C | [CH]=CS(C)(=O)=O + [CH]=N | 101.9 |
| C-H | [CH2]S(=O)(=O)C=CC=N + [H] | 104.1 |
| C-H | CS(=O)(=O)C=[C]C=N + [H] | 106.1 |
| C-H | CS(=O)(=O)[C]=CC=N + [H] | 111.4 |

NCCNC[N+](=O)[O-]:

| bond | radicals formed | enthalpy of homolysis (kcal/mol) |
| --- | --- | --- |
| C-N | [CH2]NCCN + O=[N+][O-] | 57.5 |
| C-C | [CH2]N + [CH2]NC[N+](=O)[O-] | 78.1 |
| C-H | NCCN[CH][N+](=O)[O-] + [H] | 83.1 |
| C-N | [NH2] + [CH2]CNC[N+](=O)[O-] | 86.5 |
| C-N | [CH2]CN + [NH]C[N+](=O)[O-] | 87.2 |
| C-N | [NH]CCN + [CH2][N+](=O)[O-] | 87.3 |
| C-H | N[CH]CNC[N+](=O)[O-] + [H] | 91.0 |
| C-H | NC[CH]NC[N+](=O)[O-] + [H] | 94.8 |
| N-H | [NH]CCNC[N+](=O)[O-] + [H] | 99.6 |
| N-H | NCC[N]C[N+](=O)[O-] + [H] | 100.8 |

OOCc1ccco1:

| bond | radicals formed | enthalpy of homolysis (kcal/mol) |
| --- | --- | --- |
| O-O | [OH] + [O]Cc1ccco1 | 45.4 |
| C-O | [O]O + [CH2]c1ccco1 | 53.8 |
| O-H | [O]OCc1ccco1 + [H] | 86.5 |
| C-H | OOCc1cc[c]o1 + [H] | 119.8 |
| C-H | OOCc1c[c]co1 + [H] | 120.0 |
| C-H | OOCc1[c]cco1 + [H] | 120.2 |

COc1ccncc1Cc1ccccc1:

| bond | radicals formed | enthalpy of homolysis (kcal/mol) |
| --- | --- | --- |
| C-O | [CH3] + [O]c1ccncc1Cc1ccccc1 | 69.8 |
| C-H | COc1ccncc1[CH]c1ccccc1 + [H] | 83.8 |
| C-C | [CH2]c1cnccc1OC + [c]1ccccc1 | 90.9 |
| C-C | COc1[c]cncc1 + [CH2]c1ccccc1 | 91.8 |
| C-H | [CH2]Oc1ccncc1Cc1ccccc1 + [H] | 98.4 |
| C-O | C[O] + [c]1ccncc1Cc1ccccc1 | 103.7 |
| C-H | COc1c[c]ncc1Cc1ccccc1 + [H] | 107.1 |
| C-H | COc1ccn[c]c1Cc1ccccc1 + [H] | 107.6 |
| C-H | COc1ccncc1Cc1c[c]ccc1 + [H] | 112.4 |
| C-H | COc1ccncc1Cc1[c]cccc1 + [H] | 112.7 |
| C-H | COc1ccncc1Cc1cc[c]cc1 + [H] | 112.9 |
| C-H | COc1[c]cncc1Cc1ccccc1 + [H] | 113.0 |

C#Cc1nc2ccc([N+](=O)[O-])cc2[nH]1:

| bond | radicals formed | enthalpy of homolysis (kcal/mol) |
| --- | --- | --- |
| C-N | C#Cc1nc2cc[c]cc2[nH]1 + O=[N+][O-] | 74.3 |
| N-H | C#CC1=Nc2ccc([N+](=O)[O-])cc2[N]1 + [H] | 102.5 |
| C-H | C#Cc1nc2[c]cc([N+](=O)[O-])cc2[nH]1 + [H] | 115.5 |
| C-H | C#Cc1nc2c[c]c([N+](=O)[O-])cc2[nH]1 + [H] | 115.8 |
| C-H | C#Cc1nc2ccc([N+](=O)[O-])[c]c2[nH]1 + [H] | 116.4 |
| C-H | [C]#Cc1nc2ccc([N+](=O)[O-])cc2[nH]1 + [H] | 132.0 |
| C-C | [C]#C + O=[N+]([O-])c1ccc2n[c][nH]c2c1 | 142.0 |